Calculated conformers (gas phase, atoms numbered as in the SMILES, hydrogens last, from a machine-learned potential, ±0.004 eV)

**CC#CCC(=O)/C=C/CCO**

conformer,shape,energy above the lowest (eV)
1,C3-C4-C5-O6 124°; C4-C5-C7-C8 -15°; C7-C8-C9-C10 -110°; C8-C9-C10-O11 61°; C9-C10-O11-H23 -54°,0.000
2,C3-C4-C5-O6 133°; C4-C5-C7-C8 152°; C7-C8-C9-C10 91°; C8-C9-C10-O11 -63°; C9-C10-O11-H23 53°,0.002
3,C3-C4-C5-O6 131°; C4-C5-C7-C8 151°; C7-C8-C9-C10 90°; C8-C9-C10-O11 -64°; C9-C10-O11-H23 55°,0.010
4,C3-C4-C5-O6 130°; C4-C5-C7-C8 177°; C7-C8-C9-C10 -108°; C8-C9-C10-O11 64°; C9-C10-O11-H23 -57°,0.042
5,C3-C4-C5-O6 130°; C4-C5-C7-C8 -176°; C7-C8-C9-C10 119°; C8-C9-C10-O11 177°; C9-C10-O11-H23 179°,0.084

**CC#CCC(=O)/C=C\CCO**

conformer,shape,energy above the lowest (eV)
1,C3-C4-C5-O6 133°; C4-C5-C7-C8 158°; C7-C8-C9-C10 97°; C8-C9-C10-O11 -59°; C9-C10-O11-H23 -31°; hydrogen bond O11-H···O6 1.97 Å,0.000
2,C3-C4-C5-O6 -125°; C4-C5-C7-C8 153°; C7-C8-C9-C10 96°; C8-C9-C10-O11 -58°; C9-C10-O11-H23 -32°; hydrogen bond O11-H···O6 1.98 Å,0.004
3,C3-C4-C5-O6 4°; C4-C5-C7-C8 153°; C7-C8-C9-C10 97°; C8-C9-C10-O11 -58°; C9-C10-O11-H23 -31°; hydrogen bond O11-H···O6 1.97 Å,0.034
4,C3-C4-C5-O6 128°; C4-C5-C7-C8 -165°; C7-C8-C9-C10 -85°; C8-C9-C10-O11 180°; C9-C10-O11-H23 -70°,0.083
5,C3-C4-C5-O6 132°; C4-C5-C7-C8 168°; C7-C8-C9-C10 87°; C8-C9-C10-O11 180°; C9-C10-O11-H23 68°,0.084

**CC#CCC(=O)/C=C/COC**

conformer,shape,energy above the lowest (eV)
1,C3-C4-C5-O6 129°; C4-C5-C7-C8 -180°; C7-C8-C9-O10 -1°; C8-C9-O10-C11 179°,0.000
2,C3-C4-C5-O6 128°; C4-C5-C7-C8 -179°; C7-C8-C9-O10 0°; C8-C9-O10-C11 -179°,0.000
3,C3-C4-C5-O6 -114°; C4-C5-C7-C8 1°; C7-C8-C9-O10 -1°; C8-C9-O10-C11 -179°,0.018
4,C3-C4-C5-O6 114°; C4-C5-C7-C8 -1°; C7-C8-C9-O10 1°; C8-C9-O10-C11 179°,0.019
5,C3-C4-C5-O6 0°; C4-C5-C7-C8 180°; C7-C8-C9-O10 0°; C8-C9-O10-C11 -180°,0.032

**CC#CCC(=O)/C=C\COC**

conformer,shape,energy above the lowest (eV)
1,C3-C4-C5-O6 135°; C4-C5-C7-C8 -177°; C7-C8-C9-O10 180°; C8-C9-O10-C11 179°,0.000
2,C3-C4-C5-O6 128°; C4-C5-C7-C8 -179°; C7-C8-C9-O10 -179°; C8-C9-O10-C11 180°,0.000
3,C3-C4-C5-O6 130°; C4-C5-C7-C8 -180°; C7-C8-C9-O10 -179°; C8-C9-O10-C11 179°,0.000
4,C3-C4-C5-O6 -134°; C4-C5-C7-C8 177°; C7-C8-C9-O10 -180°; C8-C9-O10-C11 179°,0.001

**CC#CCC(=O)/C=C\Oc1ccccc1**

conformer,shape,energy above the lowest (eV)
1,C3-C4-C5-O6 122°; C4-C5-C7-C8 -12°; C7-C8-O9-C10 145°; C8-O9-C10-C11 -27°,0.000
2,C3-C4-C5-O6 122°; C4-C5-C7-C8 -13°; C7-C8-O9-C10 145°; C8-O9-C10-C11 -29°,0.001
3,C3-C4-C5-O6 -121°; C4-C5-C7-C8 11°; C7-C8-O9-C10 -144°; C8-O9-C10-C11 -156°,0.008
4,C3-C4-C5-O6 -112°; C4-C5-C7-C8 9°; C7-C8-O9-C10 175°; C8-O9-C10-C11 141°,0.056
5,C3-C4-C5-O6 111°; C4-C5-C7-C8 -10°; C7-C8-O9-C10 -166°; C8-O9-C10-C11 -146°,0.057

**CC#CCC(=O)/C=C\SC**

conformer,shape,energy above the lowest (eV)
1,C3-C4-C5-O6 110°; C4-C5-C7-C8 -5°; C7-C8-S9-C10 -162°,0.000
2,C3-C4-C5-O6 111°; C4-C5-C7-C8 -7°; C7-C8-S9-C10 -162°,0.001
3,C3-C4-C5-O6 0°; C4-C5-C7-C8 0°; C7-C8-S9-C10 180°,0.011